Conformers, computed (gas phase, atoms numbered as in the SMILES, hydrogens last, ±0.004 eV):

**O=C(O)[C@H](Cl)COC(F)(F)F**

conformer	shape	ΔE (eV)
1	O1-C2-O3-H12 -1°; O1-C2-C4-Cl5 90°; C2-C4-C6-O7 -68°; C4-C6-O7-C8 174°; C6-O7-C8-F9 179°	0.000
2	O1-C2-O3-H12 1°; O1-C2-C4-Cl5 -105°; C2-C4-C6-O7 -60°; C4-C6-O7-C8 174°; C6-O7-C8-F9 179°	0.021
3	O1-C2-O3-H12 -2°; O1-C2-C4-Cl5 107°; C2-C4-C6-O7 -172°; C4-C6-O7-C8 -174°; C6-O7-C8-F9 -59°	0.026
4	O1-C2-O3-H12 -2°; O1-C2-C4-Cl5 108°; C2-C4-C6-O7 -178°; C4-C6-O7-C8 100°; C6-O7-C8-F9 -176°	0.044
5	O1-C2-O3-H12 2°; O1-C2-C4-Cl5 -103°; C2-C4-C6-O7 -170°; C4-C6-O7-C8 -170°; C6-O7-C8-F9 62°	0.063

15
O=C(O)[C@H](Cl)COC(F)(F)F conformer 1, 0.000 eV
O 1.002 -1.426 1.374
C 1.446 -1.113 0.305
O 2.201 -1.907 -0.465
C 1.240 0.243 -0.343
Cl 2.578 1.295 0.179
C -0.060 0.870 0.094
O -1.083 0.057 -0.494
C -2.334 0.373 -0.128
F -3.164 -0.439 -0.752
F -2.650 1.632 -0.451
F -2.528 0.254 1.186
H 2.324 -2.735 0.017
H 1.296 0.156 -1.423
H -0.137 0.850 1.179
H -0.130 1.889 -0.279

15
O=C(O)[C@H](Cl)COC(F)(F)F conformer 2, 0.021 eV
O -2.816 0.142 -0.706
C -1.732 0.632 -0.562
O -1.021 1.202 -1.547
C -1.000 0.686 0.764
Cl -1.077 2.348 1.395
C 0.456 0.295 0.658
O 0.451 -1.049 0.159
C 1.662 -1.545 -0.139
F 1.509 -2.786 -0.555
F 2.275 -0.847 -1.099
F 2.480 -1.546 0.918
H -1.555 1.140 -2.349
H -1.534 0.045 1.458
H 0.976 0.954 -0.034
H 0.925 0.330 1.639

15
O=C(O)[C@H](Cl)COC(F)(F)F conformer 3, 0.026 eV
O -2.032 -0.761 -1.443
C -0.900 -1.121 -1.622
O -0.497 -1.855 -2.665
C 0.250 -0.789 -0.695
Cl 0.689 -2.269 0.193
C -0.151 0.311 0.255
O 1.035 0.685 0.960
C 0.847 1.570 1.949
F 0.309 2.714 1.510
F 2.018 1.839 2.490
F 0.035 1.106 2.902
H -1.283 -2.052 -3.191
H 1.125 -0.502 -1.275
H -0.916 -0.038 0.944
H -0.530 1.161 -0.311

15
O=C(O)[C@H](Cl)COC(F)(F)F conformer 4, 0.044 eV
O -1.957 0.263 1.748
C -1.140 -0.606 1.598
O -1.241 -1.833 2.120
C 0.123 -0.445 0.780
Cl 1.505 -0.370 1.901
C 0.045 0.819 -0.051
O 1.212 0.948 -0.870
C 1.057 0.577 -2.145
F 2.221 0.672 -2.753
F 0.174 1.340 -2.798
F 0.618 -0.687 -2.262
H -2.052 -1.850 2.644
H 0.274 -1.323 0.157
H 0.017 1.691 0.592
H -0.856 0.804 -0.662

**C1C[C@H]2[C@H]3CC[C@H]3CN[C@H]2CCN1**

conformer	shape	ΔE (eV)
1	differs in other angles	0.000
2	differs in other angles	0.016
3	differs in other angles	0.166
4	differs in other angles	0.184

**C1C[C@H]2[C@H]3CC[C@H]3CN[C@@H]2CCN1**

conformer	shape	ΔE (eV)
1	differs in other angles	0.000
2	differs in other angles	0.041
3	differs in other angles	0.071
4	C2 on C3 equatorial; C5 on C4 axial; C6 on C7 axial; C11 on C10 equatorial	0.118
5	differs in other angles	0.169

**C1C[C@H]2[C@@H]3CC[C@H]3CN[C@H]2CCN1**

conformer	shape	ΔE (eV)
1	differs in other angles	0.000
2	C2 on C3 equatorial; C5 on C4 equatorial; C6 on C7 equatorial; C11 on C10 axial	0.004
3	differs in other angles	0.092
4	differs in other angles	0.149
5	differs in other angles	0.294

**CSc1cccc(OC(C)=O)c1**

conformer	shape	ΔE (eV)
1	C1-S2-C3-C4 179°; C6-C7-O8-C9 -62°; C7-O8-C9-C10 178°	0.000
2	C1-S2-C3-C4 1°; C6-C7-O8-C9 -61°; C7-O8-C9-C10 179°	0.002
3	C1-S2-C3-C4 130°; C6-C7-O8-C9 -127°; C7-O8-C9-C10 180°	0.026
4	C1-S2-C3-C4 -126°; C6-C7-O8-C9 -60°; C7-O8-C9-C10 179°	0.048
5	C1-S2-C3-C4 68°; C6-C7-O8-C9 -96°; C7-O8-C9-C10 -180°	0.049

**C=CC[C@@H]1C=C[C@H](C(N)=O)C=C1**

conformer	shape	ΔE (eV)
1	C1-C2-C3-C4 115°; C2-C3-C4-C5 60°; C6-C7-C8-N9 -90°; C7-C8-N9-H22 7°	0.000
2	C1-C2-C3-C4 -120°; C2-C3-C4-C5 -172°; C6-C7-C8-N9 -99°; C7-C8-N9-H22 173°	0.059
3	C1-C2-C3-C4 111°; C2-C3-C4-C5 -175°; C6-C7-C8-N9 -99°; C7-C8-N9-H22 173°	0.083